## Electron affinities of radicals (computed, isolated molecules, 298.15 K, ±2 kJ/mol)

radical,anion,electron affinity (kJ/mol)
N#C[CH]C=C=CCC1CC1,N#C[CH-]C=C=CCC1CC1,168